# Isomers (computed, gas phase, 298.15 K)

## C12H13NOS2 (±3 kJ/mol)

isomer: ΔH relative to the lowest isomer listed (kJ/mol)
- CC(=O)CCSSCc1ccc(C#N)cc1: 24
- O=C(c1ccccc1)N1CS[C@@H]2CCS[C@@H]21: 0
- CN(Cc1cccs1)C(=O)Cc1cccs1: 54

## C11H7N5O3S (±4 kJ/mol)

- N#Cc1nnc(S(=O)(=O)Nc2cccc3ccoc23)[nH]1: 0
- O=[N+]([O-])Cc1ccnc2nccc(Oc3ncsn3)c12: 121

## C2H8N2O2S2 (±1.5 kJ/mol)

- NCNS(=O)(=O)CS: 0
- NCS(=O)(=O)NCS: 6

## C6H11ClN2 (±0.8 kJ/mol)

- C=C[C@@H](Cl)N/C=C\CN: 0
- C=C[C@@H](Cl)N/C=C/CN: 7

## C13H12O2S2 (±3 kJ/mol)

- O=C(Cc1cccs1)SCOc1ccccc1: 4
- S=C(COc1ccccc1)OCc1cccs1: 65
- CS(=O)(=O)c1c(S)cccc1-c1ccccc1: 0

## C14H22FNO2S2 (±1.3 kJ/mol)

- O=C([C@@H]1C[C@@H]2CCNC[C@@H]2CCS1)[C@]1(S)OCC[C@H]1F: 0
- O=C([C@@H]1C[C@@H]2CCNC[C@@H]2CCS1)[C@@]1(S)OCC[C@@H]1F: 6
- O=C([C@@H]1C[C@@H]2CCNC[C@@H]2CCS1)[C@]1(S)OCC[C@@H]1F: 6
- O=C([C@@H]1C[C@@H]2CCNC[C@H]2CCS1)[C@@]1(S)OCC[C@@H]1F: 2

## C8H9NO2 (±0.9 kJ/mol)

- N#C/C=C(\CC(=O)O)C1CC1: 0
- N#C/C=C(/CC(=O)O)C1CC1: 6

## C11H16N2O2S (±3 kJ/mol)

- O=S(=O)(Nc1ccccc1)C1CCNCC1: 130
- CN[C@@H]1COC[C@@H](/C=N/c2ccsc2)OC1: 315
- C=C[C@@H]1O[C@@H](C(N)=O)CCC[C@H](S)[C@@H]1C#N: 179
- OCc1ccnc(SCC2CCOCC2)n1: 150
- O=S(=O)(NC1CCCCC1)c1ccccn1: 125
- CO[C@@]12CCC[C@@H]1[C@@H](Oc1nncs1)CC2: 232
- O=S(=O)(Nc1ccccn1)C1CCCCC1: 85
- CC(=O)NC(C)(C)CC(=O)Nc1ccsc1: 0
- O=C(C[C@@H]1CCS[C@H]1CCO)c1cnc[nH]1: 105
- CSc1cnc(CCCO)cc1NC(C)=O: 62
- O=S(=O)(Nc1cccnc1)C1CCCCC1: 112
- C[C@@H](c1ccncc1O)[C@@]1(NO)CCCS1: 245